Geometry and vibrations (calculated, isolated molecules, Å, at the energy minimum)

CC(=O)Cc1cc(=O)[nH]c(=O)[nH]1, C7H8N2O3

Harmonic vibrations (cm^-1): 28, 50, 104, 149, 163, 177, 210, 265, 350, 390, 476, 515, 535, 544, 574, 616, 640, 680, 713, 742, 769, 815, 842, 910, 958, 996, 1030, 1054, 1055, 1172, 1183, 1243, 1251, 1329, 1366, 1400, 1405, 1434, 1468, 1475, 1483, 1532, 1689, 1770, 1773, 1807, 3042, 3055, 3112, 3136, 3171, 3246, 3574, 3612
Zero-point energy: 401.2 kJ/mol
Entropy at 298.15 K (vibrations below 60 cm^-1 counted as 60): 435.3 J/(mol K)
Rotational constants (GHz): 1.578, 0.625, 0.478

20
C7H8N2O3
H -3.65 0.24 1.34
C -1.84 0.89 0.41
H 2.65 -2.07 -2.00
H -2.65 1.34 2.33
H -0.22 2.24 0.19
C 2.40 -1.30 -0.11
H -0.13 1.30 1.69
O 3.32 -1.93 0.37
H -2.16 -0.33 2.12
O -2.30 0.91 -0.70
H 1.72 -0.23 1.66
H -0.50 0.46 -1.81
N 2.08 -1.43 -1.46
C 1.53 -0.38 0.61
C 0.54 0.26 -0.04
C -0.37 1.25 0.63
N 0.32 0.07 -1.38
O 0.83 -1.00 -3.32
C -2.64 0.51 1.62
C 1.06 -0.81 -2.15

ONc1nc(CNC(F)F)no1, C4H6F2N4O2

Harmonic vibrations (cm^-1): 31, 49, 72, 106, 136, 183, 200, 237, 331, 378, 407, 482, 510, 540, 620, 693, 700, 724, 780, 838, 864, 912, 987, 1004, 1028, 1032, 1040, 1106, 1157, 1231, 1251, 1360, 1372, 1382, 1404, 1434, 1454, 1491, 1514, 1520, 1608, 1646, 3033, 3137, 3137, 3563, 3568, 3817
Zero-point energy: 335.4 kJ/mol
Entropy at 298.15 K (vibrations below 60 cm^-1 counted as 60): 443.7 J/(mol K)
Rotational constants (GHz): 3.149, 0.351, 0.331

18
C4H6F2N4O2
H -1.76 0.45 -0.46
O 2.84 1.07 3.22
O 2.45 0.21 0.72
H -3.30 0.35 -2.15
N 0.26 0.30 0.98
H 3.42 1.82 3.07
N 1.66 1.42 2.53
C -2.53 -0.41 -2.08
C 1.42 0.62 1.44
F -2.11 -0.75 -3.32
H 0.89 1.39 3.18
N -1.45 0.02 -1.32
N 1.88 -0.47 -0.39
F -3.13 -1.55 -1.59
H -0.81 -1.88 -0.59
H 0.06 -1.26 -2.01
C 0.61 -0.37 -0.17
C -0.41 -0.97 -1.07